Torsional profiles of O=Cc1cnco1 (computed, isolated molecules, the rest relaxed at each angle, atoms numbered as in the SMILES, hydrogens last, machine-learned potential, ±0.1 kcal/mol)

{"o1_c2_c3_c4_angle_degrees": 0, "torsional_energy_kcal_per_mol": 0.0}
{"o1_c2_c3_c4_angle_degrees": 30, "torsional_energy_kcal_per_mol": 1.3}
{"o1_c2_c3_c4_angle_degrees": 60, "torsional_energy_kcal_per_mol": 4.9}
{"o1_c2_c3_c4_angle_degrees": 90, "torsional_energy_kcal_per_mol": 8.9}
{"o1_c2_c3_c4_angle_degrees": 120, "torsional_energy_kcal_per_mol": 5.4}
{"o1_c2_c3_c4_angle_degrees": 150, "torsional_energy_kcal_per_mol": 1.5}
{"o1_c2_c3_c4_angle_degrees": 180, "torsional_energy_kcal_per_mol": 0.1}
{"o1_c2_c3_c4_angle_degrees": 210, "torsional_energy_kcal_per_mol": 1.5}
{"o1_c2_c3_c4_angle_degrees": 240, "torsional_energy_kcal_per_mol": 5.4}
{"o1_c2_c3_c4_angle_degrees": 270, "torsional_energy_kcal_per_mol": 8.9}
{"o1_c2_c3_c4_angle_degrees": 300, "torsional_energy_kcal_per_mol": 4.9}
{"o1_c2_c3_c4_angle_degrees": 330, "torsional_energy_kcal_per_mol": 1.3}